Calculated conformers of N#C[C@@H]1CC[C@@H](/N=C\[C@@H]2CCC[C@@H]3NCCC[C@@H]3C2)C1 (isolated molecules, atoms numbered as in the SMILES, hydrogens last, ±0.4 kJ/mol)

conformer,shape,ΔE (kJ/mol)
1,C5-C6-N7-C8 -156°; N7-C8-C9-C10 -126°; C12 on C13 equatorial; C19 on C18 axial,0.00
2,C5-C6-N7-C8 -118°; N7-C8-C9-C10 66°; C12 on C13 equatorial; C19 on C18 axial,9.67
3,C5-C6-N7-C8 -134°; N7-C8-C9-C10 -74°; C12 on C13 equatorial; C19 on C18 axial,17.62
4,C5-C6-N7-C8 -155°; N7-C8-C9-C10 -142°,21.56
5,C5-C6-N7-C8 -160°; N7-C8-C9-C10 -123°,21.90